**Conformers of C[S@](=O)C[C@H](O)[C@H]1CO1, computed (gas phase, atoms numbered as in the SMILES, hydrogens last, ±0.4 kJ/mol)**

conformer,shape,ΔE (kJ/mol)
1,C1-S2-C4-C5 163°; S2-C4-C5-O6 -72°; C4-C5-O6-H16 50°; C4-C5-C7-C8 -139°; hydrogen bond O6-H···O3 1.92 Å,0.00
2,C1-S2-C4-C5 92°; S2-C4-C5-O6 64°; C4-C5-O6-H16 -59°; C4-C5-C7-C8 -129°; hydrogen bond O6-H···O3 1.94 Å,4.89
3,C1-S2-C4-C5 100°; S2-C4-C5-O6 -56°; C4-C5-O6-H16 72°; C4-C5-C7-C8 -136°; hydrogen bond O6-H···O3 1.97 Å,5.73
4,C1-S2-C4-C5 65°; S2-C4-C5-O6 -88°; C4-C5-O6-H16 -165°; C4-C5-C7-C8 87°; hydrogen bond O6-H···O9 2.19 Å,7.44
5,C1-S2-C4-C5 -174°; S2-C4-C5-O6 67°; C4-C5-O6-H16 -166°; C4-C5-C7-C8 92°; hydrogen bond O6-H···O9 2.18 Å,7.71